Tautomeric equilibria, calculated (isolated molecules, 298.15 K, ±0.4 kcal/mol)

| tautomer A | tautomer B | ΔH (A to B) (kcal/mol) | ΔG (A to B) (kcal/mol) | B at equilibrium (%) |
| --- | --- | --- | --- | --- |
| [N-]=[N+]=NC(O)=CC(F)F | [N-]=[N+]=NC(=O)CC(F)F | -18.4 | -18.7 | >99 |